Calculated positions (Å), displacements from the relaxed shape (Å), forces (meV/Å, ±9) and work on the way back, half of force times distance (meV), distorted molecules. Atoms in the order of the SMILES, hydrogens last

C[C@@H](CCN)OP(=O)(O)O

22
positions, displacements, forces, work
C -0.233 -1.090 -2.120 -0.014 -0.070 0.034 510 2551 -1194 113
C -0.058 -0.557 -0.716 -0.032 0.009 0.010 1641 -1408 471 30
C 1.413 -0.672 -0.234 0.004 0.032 0.010 -1169 -3073 1656 43
C 1.696 -0.047 1.135 -0.002 -0.072 0.077 1200 4257 -3041 272
N 0.729 -0.240 2.111 0.015 0.076 0.011 -1899 -5216 -143 213
O -0.367 0.817 -0.612 0.017 -0.011 0.009 -455 799 -172 9
P -1.769 1.174 0.015 0.048 0.017 0.032 -3934 127 -2523 134
O -2.979 0.656 -0.753 -0.033 0.037 0.012 2874 1099 1617 17
O -1.772 2.799 0.043 -0.003 0.062 0.014 1739 -2177 1721 58
O -1.718 0.661 1.470 0.005 -0.062 -0.007 -2019 1126 -236 39
H 0.099 -2.089 -2.292 0.033 -0.022 -0.032 -219 -884 421 1
H 0.448 -0.488 -2.801 0.048 -0.068 0.020 -952 -403 624 3
H -1.280 -0.888 -2.392 -0.017 0.018 0.047 405 -449 -226 13
H -0.712 -1.175 -0.086 -0.027 -0.032 -0.013 118 405 242 10
H 1.601 -1.804 -0.116 -0.027 -0.034 0.024 -133 1395 -417 27
H 2.089 -0.312 -0.967 0.005 0.003 0.042 580 478 -614 11
H 2.750 -0.119 1.387 0.030 0.081 0.015 111 -746 373 26
H 1.596 1.058 0.941 -0.032 -0.039 0.052 419 -652 -128 -3
H 0.756 -1.286 2.306 0.050 0.031 0.045 -632 1413 -104 -4
H 0.952 0.114 2.972 -0.031 0.004 -0.005 910 1553 2395 17
H -2.340 3.116 -0.619 0.025 0.016 0.013 -1235 511 -1358 20
H -0.887 0.328 1.768 -0.050 -0.019 0.027 2141 -711 635 38

Sum of the work: 1087 meV. Energy above the relaxed shape: 1098 meV

C=Cc1ccc(-c2ccc(C(F)(F)F)cc2)s1

26
positions, displacements, forces, work
C -1.653 4.228 -2.835 -0.004 0.045 0.004 -789 -722 3287 8
C -1.980 4.013 -1.526 -0.006 0.040 0.033 1483 -1650 -1916 69
C -1.570 2.853 -0.709 -0.032 -0.001 0.033 1201 -138 -1858 50
C -1.808 2.595 0.602 0.043 -0.036 0.025 -2914 3275 330 117
C -1.285 1.480 1.128 -0.014 0.030 0.031 3185 -3649 -2810 121
C -0.488 0.707 0.138 0.029 -0.064 -0.035 -2416 1888 2283 135
C 0.154 -0.607 0.351 -0.057 -0.120 0.004 -1213 4900 1540 256
C 0.581 -0.830 1.635 -0.039 0.064 0.012 1695 -4575 -56 180
C 1.283 -2.078 1.827 -0.011 0.011 0.026 -903 970 -1996 16
C 1.545 -2.893 0.683 -0.038 0.002 -0.020 1251 -149 1957 43
C 2.305 -4.253 0.961 0.021 -0.052 0.042 1338 3708 -2787 141
F 2.856 -4.743 -0.245 0.052 -0.054 -0.036 -947 382 2067 72
F 3.315 -4.098 1.829 0.033 -0.011 0.025 22 7 -454 5
F 1.494 -5.070 1.473 0.044 0.066 0.072 -1704 -2737 773 100
C 1.180 -2.454 -0.584 -0.012 0.049 -0.014 1540 -3692 89 100
C 0.481 -1.330 -0.712 -0.028 -0.023 0.032 -692 -18 -4034 55
S -0.541 1.562 -1.336 -0.023 -0.039 0.005 -337 588 -131 8
H -1.064 3.583 -3.365 -0.057 0.081 0.018 1579 -1793 -1030 127
H -2.024 4.987 -3.415 -0.004 -0.059 -0.046 -977 1992 -765 39
H -2.608 4.688 -1.061 0.011 0.009 -0.012 -1196 1266 1051 7
H -2.551 3.260 1.117 -0.066 -0.037 -0.026 1025 -695 -210 18
H -1.458 1.107 2.074 -0.033 0.010 -0.032 -308 -595 1825 27
H 0.358 -0.258 2.479 -0.067 0.000 0.004 -304 1097 814 -12
H 1.599 -2.386 2.792 -0.012 0.006 0.003 263 -192 656 1
H 1.407 -3.133 -1.416 -0.010 -0.005 0.006 -64 615 219 1
H 0.166 -1.036 -1.745 -0.027 -0.021 -0.008 182 -84 1154 6

Sum of the work: 1692 meV. Energy above the relaxed shape: 1709 meV

O=C(Cl)/C=C/[C@@H](O)CF

15
positions, displacements, forces, work
O -1.462 -3.437 -0.961 0.000 0.000 0.000 17 -29 19 0
C -1.494 -2.250 -0.935 0.000 0.000 0.000 -60 105 -51 0
Cl -2.692 -1.379 -1.942 0.000 0.000 0.000 -11 -5 -11 0
C -0.608 -1.402 -0.125 0.000 0.000 0.000 -4194 3292 -3628 0
C -0.638 -0.069 -0.113 0.000 0.000 0.000 -81 67 -59 0
C 0.285 0.764 0.711 0.000 0.000 0.000 -2 -29 8 0
O 1.107 -0.068 1.496 0.000 0.000 0.000 2 11 2 0
C 1.126 1.643 -0.191 0.000 0.000 0.000 17 37 -12 0
F 1.934 2.436 0.616 0.000 0.000 0.000 -17 -19 -10 0
H 0.012 -1.887 0.410 -0.084 0.065 -0.072 4349 -3410 3755 429
H -1.356 0.464 -0.723 0.000 0.000 0.000 4 13 -1 0
H -0.319 1.420 1.351 0.000 0.000 0.000 -7 2 -4 0
H 1.735 0.498 1.954 0.000 0.000 0.000 -21 -28 -20 0
H 0.509 2.300 -0.803 0.000 0.000 0.000 7 -7 12 0
H 1.775 1.034 -0.817 0.000 0.000 0.000 -3 0 0 0

Sum of the work: 429 meV. Energy above the relaxed shape: 379 meV